**Enthalpies of isomers (computed, gas phase, 298.15 K, ±0.014 eV)**

C5H11NOS:

{"isomer": "CSC[C@H](C=O)CN", "enthalpy_above_the_lowest_of_these_ev": 0.000}
{"isomer": "CCN(O)[C@H]1CCS1", "enthalpy_above_the_lowest_of_these_ev": 1.623}

C11H22O2SSi:

{"isomer": "C=C[C@H](C[C@@H](C=C)S(C)(=O)=O)[Si](C)(C)C", "enthalpy_above_the_lowest_of_these_ev": 0.000}
{"isomer": "C=C[C@@H](C[C@@H](C=C)S(C)(=O)=O)[Si](C)(C)C", "enthalpy_above_the_lowest_of_these_ev": 0.054}

C16H25N3O3:

{"isomer": "C=CN(C#CCO)[C@H]1CCC[C@H](OC(=O)[C@@H]2CCCCN2)N1", "enthalpy_above_the_lowest_of_these_ev": 0.000}
{"isomer": "C=CN(C#CCO)[C@H]1CCC[C@@H](OC(=O)[C@@H]2CCCCN2)N1", "enthalpy_above_the_lowest_of_these_ev": 0.177}
{"isomer": "C=CN(C#CCO)[C@H]1CCC[C@@H](OC(=O)[C@H]2CCCCN2)N1", "enthalpy_above_the_lowest_of_these_ev": 0.209}